Bonds broken and formed, computed (gas phase, 298.15 K, bond dissociation enthalpies in kJ/mol, machine-learned potential, ±2 kJ/mol)

C=CC(OC(=O)CC(F)F)C(F)(F)F + water, O → O=C(CC(F)F)OO + C=CCC(F)(F)F
Broken: O-C in C=CC(OC(=O)CC(F)F)C(F)(F)F 312.8, O-H in water, O 496.4
Formed: O-O in O=C(CC(F)F)OO 196.2, C-H in C=CCC(F)(F)F 368.6
ΔH = 809.2 - 564.8 = 244.4 kJ/mol

COCCN=C=N + hydrogen sulfide, S → N=C=NCS + dimethyl ether, COC
Broken: C-C in COCCN=C=N 336.1, S-H in hydrogen sulfide, S 380.5
Formed: C-S in N=C=NCS 280.1, C-H in dimethyl ether, COC 402.0
ΔH = 716.6 - 682.1 = 34.5 kJ/mol

CC(=O)Nc1cc2ccc(O)cc2o1 + hydrogen, [H][H] → Oc1ccc2ccoc2c1 + acetamide, CC(N)=O
Broken: C-N in CC(=O)Nc1cc2ccc(O)cc2o1 495.9, H-H in hydrogen, [H][H] 435.4
Formed: C-H in Oc1ccc2ccoc2c1 500.9, N-H in acetamide, CC(N)=O 466.9
ΔH = 931.3 - 967.8 = -36.5 kJ/mol

O=C(O)CC(=O)CC(F)(F)F + hydrogen peroxide, OO → O=C(O)CC(=O)CO + OC(F)(F)F
Broken: C-C in O=C(O)CC(=O)CC(F)(F)F 387.4, O-O in hydrogen peroxide, OO 209.5
Formed: C-O in O=C(O)CC(=O)CO 373.9, C-O in OC(F)(F)F 479.6
ΔH = 596.9 - 853.5 = -256.6 kJ/mol